# Bond dissociation enthalpies (computed, gas phase, 298.15 K, some bonds left out, from a machine-learned potential, ±0.5 kcal/mol)

## CP(C)CCCC=O

{"bond": "C-H", "radicals_formed": "CP(C)C[CH]CC=O + [H] (hydrogen atom)", "bond_dissociation_enthalpy_kcal_per_mol": 97.9}
{"bond": "C-H", "radicals_formed": "[CH2]P(C)CCCC=O + [H] (hydrogen atom)", "bond_dissociation_enthalpy_kcal_per_mol": 97.5}
{"bond": "C-H", "radicals_formed": "CP(C)[CH]CCC=O + [H] (hydrogen atom)", "bond_dissociation_enthalpy_kcal_per_mol": 95.4}
{"bond": "C-H", "radicals_formed": "CP(C)CC[CH]C=O + [H] (hydrogen atom)", "bond_dissociation_enthalpy_kcal_per_mol": 90.0}
{"bond": "C-H", "radicals_formed": "CP(C)CCC[C]=O + [H] (hydrogen atom)", "bond_dissociation_enthalpy_kcal_per_mol": 89.3}
{"bond": "C-C", "radicals_formed": "[CH2]CCP(C)C + [CH]=O (formyl radical)", "bond_dissociation_enthalpy_kcal_per_mol": 84.0}
{"bond": "C-C", "radicals_formed": "[CH2]P(C)C + [CH2]CC=O", "bond_dissociation_enthalpy_kcal_per_mol": 84.0}
{"bond": "C-C", "radicals_formed": "[CH2]CP(C)C + [CH2]C=O", "bond_dissociation_enthalpy_kcal_per_mol": 81.3}
{"bond": "C-P", "radicals_formed": "[CH3] (methyl radical) + C[P]CCCC=O", "bond_dissociation_enthalpy_kcal_per_mol": 74.5}
{"bond": "C-P", "radicals_formed": "C[P]C + [CH2]CCC=O", "bond_dissociation_enthalpy_kcal_per_mol": 72.8}

## CP(C)CCCCF

{"bond": "C-F", "radicals_formed": "[CH2]CCCP(C)C + [F] (fluorine atom)", "bond_dissociation_enthalpy_kcal_per_mol": 113.2}
{"bond": "C-H", "radicals_formed": "CP(C)CC[CH]CF + [H] (hydrogen atom)", "bond_dissociation_enthalpy_kcal_per_mol": 100.0}
{"bond": "C-H", "radicals_formed": "CP(C)CCC[CH]F + [H] (hydrogen atom)", "bond_dissociation_enthalpy_kcal_per_mol": 99.6}
{"bond": "C-H", "radicals_formed": "CP(C)C[CH]CCF + [H] (hydrogen atom)", "bond_dissociation_enthalpy_kcal_per_mol": 97.5}
{"bond": "C-H", "radicals_formed": "[CH2]P(C)CCCCF + [H] (hydrogen atom)", "bond_dissociation_enthalpy_kcal_per_mol": 97.4}
{"bond": "C-H", "radicals_formed": "CP(C)[CH]CCCF + [H] (hydrogen atom)", "bond_dissociation_enthalpy_kcal_per_mol": 95.5}
{"bond": "C-C", "radicals_formed": "[CH2]CCP(C)C + [CH2]F", "bond_dissociation_enthalpy_kcal_per_mol": 92.1}
{"bond": "C-C", "radicals_formed": "[CH2]CP(C)C + [CH2]CF", "bond_dissociation_enthalpy_kcal_per_mol": 88.6}
{"bond": "C-C", "radicals_formed": "[CH2]P(C)C + [CH2]CCF", "bond_dissociation_enthalpy_kcal_per_mol": 84.0}
{"bond": "C-P", "radicals_formed": "[CH3] (methyl radical) + C[P]CCCCF", "bond_dissociation_enthalpy_kcal_per_mol": 74.4}
{"bond": "C-P", "radicals_formed": "C[P]C + [CH2]CCCF", "bond_dissociation_enthalpy_kcal_per_mol": 72.6}

## CP(C)CCCS(C)=O

{"bond": "C-H", "radicals_formed": "[CH2]S(=O)CCCP(C)C + [H] (hydrogen atom)", "bond_dissociation_enthalpy_kcal_per_mol": 101.1}
{"bond": "C-H", "radicals_formed": "CP(C)CC[CH]S(C)=O + [H] (hydrogen atom)", "bond_dissociation_enthalpy_kcal_per_mol": 97.9}
{"bond": "C-H", "radicals_formed": "[CH2]P(C)CCCS(C)=O + [H] (hydrogen atom)", "bond_dissociation_enthalpy_kcal_per_mol": 97.5}
{"bond": "C-H", "radicals_formed": "CP(C)C[CH]CS(C)=O + [H] (hydrogen atom)", "bond_dissociation_enthalpy_kcal_per_mol": 95.6}
{"bond": "C-H", "radicals_formed": "CP(C)[CH]CCS(C)=O + [H] (hydrogen atom)", "bond_dissociation_enthalpy_kcal_per_mol": 94.2}
{"bond": "C-C", "radicals_formed": "[CH2]CP(C)C + [CH2]S(C)=O", "bond_dissociation_enthalpy_kcal_per_mol": 88.2}
{"bond": "C-C", "radicals_formed": "[CH2]P(C)C + [CH2]CS(C)=O", "bond_dissociation_enthalpy_kcal_per_mol": 82.6}
{"bond": "C-P", "radicals_formed": "[CH3] (methyl radical) + C[P]CCCS(C)=O", "bond_dissociation_enthalpy_kcal_per_mol": 74.3}
{"bond": "C-P", "radicals_formed": "C[P]C + [CH2]CCS(C)=O", "bond_dissociation_enthalpy_kcal_per_mol": 72.7}
{"bond": "C-S", "radicals_formed": "[CH2]CCP(C)C + C[S]=O", "bond_dissociation_enthalpy_kcal_per_mol": 54.5}
{"bond": "C-S", "radicals_formed": "CP(C)CCC[S]=O + [CH3] (methyl radical)", "bond_dissociation_enthalpy_kcal_per_mol": 54.2}

## CS(=O)(=O)CCCCO

{"bond": "O-H", "radicals_formed": "CS(=O)(=O)CCCC[O] + [H] (hydrogen atom)", "bond_dissociation_enthalpy_kcal_per_mol": 107.5}
{"bond": "C-H", "radicals_formed": "CS(=O)(=O)[CH]CCCO + [H] (hydrogen atom)", "bond_dissociation_enthalpy_kcal_per_mol": 99.3}
{"bond": "C-H", "radicals_formed": "CS(=O)(=O)CC[CH]CO + [H] (hydrogen atom)", "bond_dissociation_enthalpy_kcal_per_mol": 98.4}
{"bond": "C-O", "radicals_formed": "[CH2]CCCS(C)(=O)=O + [OH] (hydroxyl radical)", "bond_dissociation_enthalpy_kcal_per_mol": 96.7}
{"bond": "C-H", "radicals_formed": "CS(=O)(=O)C[CH]CCO + [H] (hydrogen atom)", "bond_dissociation_enthalpy_kcal_per_mol": 95.8}
{"bond": "C-C", "radicals_formed": "[CH2]S(C)(=O)=O + [CH2]CCO", "bond_dissociation_enthalpy_kcal_per_mol": 95.1}
{"bond": "C-H", "radicals_formed": "CS(=O)(=O)CCC[CH]O + [H] (hydrogen atom)", "bond_dissociation_enthalpy_kcal_per_mol": 93.4}
{"bond": "C-C", "radicals_formed": "[CH2]CS(C)(=O)=O + [CH2]CO", "bond_dissociation_enthalpy_kcal_per_mol": 91.0}
{"bond": "C-C", "radicals_formed": "[CH2]CCS(C)(=O)=O + [CH2]O", "bond_dissociation_enthalpy_kcal_per_mol": 89.1}
{"bond": "C-S", "radicals_formed": "C[S](=O)=O + [CH2]CCCO", "bond_dissociation_enthalpy_kcal_per_mol": 74.8}
{"bond": "C-S", "radicals_formed": "[CH3] (methyl radical) + O=[S](=O)CCCCO", "bond_dissociation_enthalpy_kcal_per_mol": 72.0}